Computed enthalpies of isomers of C16H33N3OSSi (isolated molecules, 298.15 K, machine-learned potential, ±1.3 kJ/mol)

| isomer | enthalpy above the lowest of these (kJ/mol) |
| --- | --- |
| CO[C@@H]1CC[C@@H]2NCN[C@]21CC[C@@]1([Si](C)(C)C)CNCSC1 | 69 |
| CO[C@@H]1CC[C@@H]2NCN[C@]21CC[C@]1([Si](C)(C)C)CNCSC1 | 67 |
| CO[C@@H]1CC[C@@H]2NCN[C@@]21CC[C@]1([Si](C)(C)C)CNCSC1 | 21 |
| CO[C@@H]1CC[C@@H]2NCN[C@@]21CC[C@@]1([Si](C)(C)C)CNCSC1 | 0 |